A relaxed molecule: calculated positions (Å); atoms in the order of the SMILES, hydrogens last

atom  x (Å)   y (Å)   z (Å)
C1    2.325   2.424   1.661
S2    0.692   2.369   0.988
O3    0.347   3.689   0.543
O4    -0.148  1.703   1.945
C5    0.883   1.334   -0.446
C6    -0.384  1.301   -1.295
C7    -1.536  0.492   -0.688
C8    -1.161  -0.945  -0.443
C9    -0.858  -1.398  0.840
C10   -0.477  -2.720  1.053
C11   -0.393  -3.606  -0.015
C12   -0.694  -3.163  -1.299
C13   -1.075  -1.843  -1.508
H14   2.245   3.011   2.573
H15   2.650   1.414   1.892
H16   2.992   2.909   0.954
H17   1.711   1.765   -1.009
H18   1.161   0.341   -0.092
H19   -0.111  0.862   -2.257
H20   -0.709  2.325   -1.489
H21   -1.860  0.952   0.244
H22   -2.376  0.535   -1.384
H23   -0.916  -0.706  1.670
H24   -0.250  -3.058  2.055
H25   -0.103  -4.634  0.152
H26   -0.639  -3.847  -2.135
H27   -1.317  -1.506  -2.509

SMILES: CS(=O)(=O)CCCc1ccccc1